**Electron affinities of radicals (calculated, gas phase, 298.15 K, ±0.6 kcal/mol)**

radical	anion	electron affinity (kcal/mol)
C1=NC(c2ccccc2)=C[N]1	c1ccc(-c2c[n-]cn2)cc1	62.6
C1=C(c2ccccc2)N=C(c2ccccc2)[N]1	c1ccc(-c2c[n-]c(-c3ccccc3)n2)cc1	63.2